Interaction energies, computed (isolated molecules, molecules kept rigid in the shapes that they have in contact, zero with the same shapes far apart, machine-learned potential, ±0.1 kcal/mol):

[SiH3]/C=C/C1CC1 and C, Si···C

distance (Å)  interaction energy (kcal/mol)
4.11          -0.9
4.31          -1.2
4.51          -1.3
4.71          -1.3
4.91          -1.2
5.21          -1.0
5.51          -0.8
6.01          -0.5
6.51          -0.3
7.51          -0.1
8.51          -0.1
10.51         0.0

C[C@@H]1CSCS1 and ClC(Cl)Cl, S···Cl

distance (Å)  interaction energy (kcal/mol)
3.51          -3.3
3.71          -5.2
3.91          -5.7
4.11          -5.5
4.31          -4.9
4.61          -3.9
4.91          -2.9
5.41          -1.8
5.91          -1.1
6.91          -0.4
7.91          -0.2
9.91          0.0

CBr and CBr, Br···Br

distance (Å)  interaction energy (kcal/mol)
3.97          -1.7
4.17          -2.5
4.37          -2.7
4.57          -2.6
4.77          -2.3
5.07          -1.9
5.37          -1.4
5.87          -0.9
6.37          -0.6
7.37          -0.3
8.37          -0.1
10.37         -0.1